Conformers (calculated, isolated molecules, atoms numbered as in the SMILES, hydrogens last, from a machine-learned potential, ±0.4 kJ/mol):

**CO[C@]1(Cl)CC[C@@H]1F**

conformer: shape, ΔE (kJ/mol)
- 1: C1-O2-C3-Cl4 -67°, 0.0
- 2: C1-O2-C3-Cl4 -57°, 0.1
- 3: C1-O2-C3-Cl4 72°, 5.3
- 4: C1-O2-C3-Cl4 148°, 22.5
- 5: C1-O2-C3-Cl4 177°, 26.2

**CO[C@]1(Cl)CC[C@H]2[C@H]1O[C@@H](SC)[C@]2(CO)S(N)(=O)=O**

- 1: C1-O2-C3-Cl4 -67°; O9-C10-S11-C12 -66°; C10-C13-C14-O15 171°; C13-C14-O15-H35 55°; C10-C13-S16-N17 -59°; hydrogen bond O15-H···O18 2.03 Å, 0.0
- 2: C1-O2-C3-Cl4 62°; O9-C10-S11-C12 -71°; C10-C13-C14-O15 -70°; C13-C14-O15-H35 68°; C10-C13-S16-N17 59°; hydrogen bond N17-H···O15 2.28 Å, 2.2
- 3: C1-O2-C3-Cl4 65°; O9-C10-S11-C12 -55°; C10-C13-C14-O15 66°; C13-C14-O15-H35 -75°; C10-C13-S16-N17 -53°, 7.1
- 4: C1-O2-C3-Cl4 65°; O9-C10-S11-C12 -55°; C10-C13-C14-O15 64°; C13-C14-O15-H35 -75°; C10-C13-S16-N17 66°, 7.2
- 5: C1-O2-C3-Cl4 -67°; O9-C10-S11-C12 -56°; C10-C13-C14-O15 -58°; C13-C14-O15-H35 -47°; C10-C13-S16-N17 -166°; hydrogen bond O15-H···O19 1.97 Å, 8.7

**CO[C@]1(Cl)CC[C@H]2[C@@H]1O[C@H](SC)[C@]2(CO)S(N)(=O)=O**

- 1: C1-O2-C3-Cl4 67°; O9-C10-S11-C12 69°; C10-C13-C14-O15 162°; C13-C14-O15-H35 58°; C10-C13-S16-N17 -59°; hydrogen bond O15-H···O18 2.13 Å, 0.0
- 2: C1-O2-C3-Cl4 -70°; O9-C10-S11-C12 168°; C10-C13-C14-O15 162°; C13-C14-O15-H35 55°; C10-C13-S16-N17 -50°; hydrogen bond O15-H···O19 2.20 Å, 0.7
- 3: C1-O2-C3-Cl4 -46°; O9-C10-S11-C12 71°; C10-C13-C14-O15 161°; C13-C14-O15-H35 59°; C10-C13-S16-N17 -59°; hydrogen bond O15-H···O18 2.12 Å, 1.4
- 4: C1-O2-C3-Cl4 -65°; O9-C10-S11-C12 64°; C10-C13-C14-O15 -68°; C13-C14-O15-H35 -178°; C10-C13-S16-N17 46°, 3.6
- 5: C1-O2-C3-Cl4 -57°; O9-C10-S11-C12 64°; C10-C13-C14-O15 174°; C13-C14-O15-H35 54°; C10-C13-S16-N17 47°; hydrogen bond O15-H···O19 1.92 Å, 5.8

**CO[C@]1(Cl)CC[C@H]2[C@@H]1O[C@@H](SC)[C@]2(CO)S(N)(=O)=O**

- 1: C1-O2-C3-Cl4 72°; O9-C10-S11-C12 -61°; C10-C13-C14-O15 -64°; C13-C14-O15-H35 74°; C10-C13-S16-N17 55°, 0.0
- 2: C1-O2-C3-Cl4 -70°; O9-C10-S11-C12 42°; C10-C13-C14-O15 166°; C13-C14-O15-H35 58°; C10-C13-S16-N17 59°; hydrogen bond O15-H···O18 1.99 Å, 2.6
- 3: C1-O2-C3-Cl4 73°; O9-C10-S11-C12 -58°; C10-C13-C14-O15 161°; C13-C14-O15-H35 58°; C10-C13-S16-N17 179°, 5.1
- 4: C1-O2-C3-Cl4 -67°; O9-C10-S11-C12 -42°; C10-C13-C14-O15 -52°; C13-C14-O15-H35 -54°; C10-C13-S16-N17 -57°; hydrogen bond O15-H···O18 2.01 Å, 6.4
- 5: C1-O2-C3-Cl4 -70°; O9-C10-S11-C12 42°; C10-C13-C14-O15 177°; C13-C14-O15-H35 177°; C10-C13-S16-N17 -170°; hydrogen bond N17-H···O15 2.12 Å, 9.1